Conformers (calculated, isolated molecules, atoms numbered as in the SMILES, hydrogens last, ±0.4 kJ/mol)

**CCN(CC=O)[C@H]1CS[C@H](S)C[C@H](C(C)=O)C1**

conformer	shape	ΔE (kJ/mol)
1	C1-C2-N3-C4 -79°; C2-N3-C4-C5 137°; N3-C4-C5-O6 5°; C2-N3-C7-C8 160°; S9-C10-S11-H30 -69°	0.0
2	C1-C2-N3-C4 58°; C2-N3-C4-C5 -88°; N3-C4-C5-O6 148°; C2-N3-C7-C8 62°; S9-C10-S11-H30 56°	1.2
3	C1-C2-N3-C4 80°; C2-N3-C4-C5 -159°; N3-C4-C5-O6 -153°; C2-N3-C7-C8 -49°; S9-C10-S11-H30 55°	4.2
4	C1-C2-N3-C4 70°; C2-N3-C4-C5 -126°; N3-C4-C5-O6 -134°; C2-N3-C7-C8 39°; S9-C10-S11-H30 -164°	4.7
5	C1-C2-N3-C4 64°; C2-N3-C4-C5 -89°; N3-C4-C5-O6 152°; C2-N3-C7-C8 161°; S9-C10-S11-H30 -76°	6.9

**CCN(CC=O)[C@H]1CS[C@@H](S)C[C@H](C(C)=O)C1**

conformer	shape	ΔE (kJ/mol)
1	C1-C2-N3-C4 76°; C2-N3-C4-C5 -159°; N3-C4-C5-O6 -4°; C2-N3-C7-C8 -48°; S9-C10-S11-H30 67°	0.0
2	C1-C2-N3-C4 85°; C2-N3-C4-C5 71°; N3-C4-C5-O6 6°; C2-N3-C7-C8 73°; S9-C10-S11-H30 66°	6.7
3	C1-C2-N3-C4 -78°; C2-N3-C4-C5 134°; N3-C4-C5-O6 -1°; C2-N3-C7-C8 159°; S9-C10-S11-H30 -51°	8.2
4	C1-C2-N3-C4 70°; C2-N3-C4-C5 65°; N3-C4-C5-O6 -145°; C2-N3-C7-C8 169°; S9-C10-S11-H30 170°	9.0
5	C1-C2-N3-C4 -54°; C2-N3-C4-C5 -151°; N3-C4-C5-O6 -3°; C2-N3-C7-C8 -55°; S9-C10-S11-H30 162°	12.0

**O=[N+]([O-])[C@H](B(O)O)c1ccccc1**

conformer	shape	ΔE (kJ/mol)
1	O1-N2-C4-B5 -137°; N2-C4-B5-O6 156°; C4-B5-O6-H15 176°; C4-B5-O7-H16 3°; N2-C4-C8-C9 -111°; hydrogen bond O7-H···O3 1.94 Å	0.0
2	O1-N2-C4-B5 48°; N2-C4-B5-O6 58°; C4-B5-O6-H15 -178°; C4-B5-O7-H16 4°; N2-C4-C8-C9 -122°	11.4
3	O1-N2-C4-B5 108°; N2-C4-B5-O6 -34°; C4-B5-O6-H15 180°; C4-B5-O7-H16 175°; N2-C4-C8-C9 -115°	25.1

**C=C(C)[C@@H]1C=C[C@H](C(C)(C)C)C=C1**

conformer	shape	ΔE (kJ/mol)
1	C1-C2-C4-C5 -118°; C6-C7-C8-C9 58°	0.0
2	C1-C2-C4-C5 21°; C6-C7-C8-C9 -62°	3.7

**O=[N+]([O-])c1cocc1S**

conformer	shape	ΔE (kJ/mol)
1	O1-N2-C4-C5 -1°; C7-C8-S9-H12 -178°	0.0
2	O1-N2-C4-C5 -179°; C7-C8-S9-H12 0°	2.4

**C=C[C@H](F)OC/C=C/S**

conformer	shape	ΔE (kJ/mol)
1	C1-C2-C3-F4 -114°; C2-C3-O5-C6 -173°; C3-O5-C6-C7 71°; O5-C6-C7-C8 -117°; C7-C8-S9-H18 1°	0.0
2	C1-C2-C3-F4 -115°; C2-C3-O5-C6 -174°; C3-O5-C6-C7 69°; O5-C6-C7-C8 -117°; C7-C8-S9-H18 -179°	1.2
3	C1-C2-C3-F4 -7°; C2-C3-O5-C6 -170°; C3-O5-C6-C7 72°; O5-C6-C7-C8 -117°; C7-C8-S9-H18 0°	1.7
4	C1-C2-C3-F4 -7°; C2-C3-O5-C6 -171°; C3-O5-C6-C7 69°; O5-C6-C7-C8 -119°; C7-C8-S9-H18 -171°	2.7
5	C1-C2-C3-F4 133°; C2-C3-O5-C6 -171°; C3-O5-C6-C7 70°; O5-C6-C7-C8 -120°; C7-C8-S9-H18 180°	2.8